# Heats of reaction, calculated (isolated molecules, 298.15 K, from a machine-learned potential, ±0.6 kcal/mol)

reaction: type | ΔH (kcal/mol)
C#Cc1csc(SC)n1 + hydrogen peroxide, OO → C#Cc1csc(S(C)=O)n1 + water, O: oxidation of the sulfur atom with hydrogen peroxide | -47.4
C#Cc1csc(SC)n1 + hydrogen, [H][H] → C=Cc1csc(SC)n1: hydrogenation of the C#C bond to C=C | -44.3
C#Cc1csc(SC)n1 + nitric acid, O[N+](=O)[O-] → C#Cc1nc(SC)sc1[N+](=O)[O-] + water, O: nitration of the aromatic ring with nitric acid | -22.2
C#Cc1csc(SC)n1 + chlorine, ClCl → C#Cc1nc(SC)sc1Cl + hydrogen chloride, Cl: chlorination of the aromatic ring | -24.3
C#Cc1nc(Br)cs1 + methane, C → acetylene, C#C + Cc1nc(Br)cs1: exchange of groups with methane | 3.2
C#Cc1nc(Br)cs1 + hydrogen chloride, Cl → C#Cc1nc(Cl)cs1 + hydrogen bromide, Br: exchange of bromine for chlorine | 0.9
C#Cc1nc(Br)cs1 + nitric acid, O[N+](=O)[O-] → C#Cc1nc(Br)c([N+](=O)[O-])s1 + water, O: nitration of the aromatic ring with nitric acid | -19.9
C#Cc1nc(Br)cs1 + chlorine, ClCl → C#Cc1nc(Br)c(Cl)s1 + hydrogen chloride, Cl: chlorination of the aromatic ring | -23.6
C#Cc1nc(C#N)cs1 + water, O → C#Cc1nc(C(N)=O)cs1: addition of water to the C≡N bond | -24.6
C#Cc1nc(C#N)cs1 + hydrogen, [H][H] → C=Cc1nc(C#N)cs1: hydrogenation of the C#C bond to C=C | -45.8
C#Cc1nc(C#N)cs1 + methane, C → C#Cc1nc(C)cs1 + hydrogen cyanide, C#N: exchange of groups with methane | 3.5
C#Cc1nc(C#N)cs1 + nitric acid, O[N+](=O)[O-] → C#Cc1nc(C#N)c([N+](=O)[O-])s1 + water, O: nitration of the aromatic ring with nitric acid | -18.1
C#Cc1nc(Cl)cs1 + nitric acid, O[N+](=O)[O-] → C#Cc1nc(Cl)c([N+](=O)[O-])s1 + water, O: nitration of the aromatic ring with nitric acid | -19.9
C#Cc1nc(Cl)cs1 + hydrogen, [H][H] → C=Cc1nc(Cl)cs1: hydrogenation of the C#C bond to C=C | -45.4
C#Cc1nc(Cl)cs1 + methane, C → acetylene, C#C + Cc1nc(Cl)cs1: exchange of groups with methane | 3.2
C#Cc1nc(Cl)cs1 + chlorine, ClCl → C#Cc1nc(Cl)c(Cl)s1 + hydrogen chloride, Cl: chlorination of the aromatic ring | -23.5